A distorted molecule: calculated positions (Å), displacements from the relaxed shape (Å), forces (eV/Å, ±0.009) and work on the way back, half of force times distance (eV); atoms in the order of the SMILES, hydrogens last

O=C(O)CCOC(=O)OCOc1ccccc1

atom x y z dx dy dz Fx Fy Fz work
O1 -4.156 -2.115 1.426 0.039 0.095 -0.009 1.200 -3.914 -0.727 0.159
C2 -4.412 -0.981 1.454 0.014 0.053 -0.069 -1.845 0.213 3.798 0.138
O3 -5.013 -0.488 2.596 -0.038 -0.014 -0.023 -0.005 1.236 -0.365 0.004
C4 -4.190 -0.046 0.417 -0.004 -0.036 -0.027 0.827 3.405 -1.284 0.046
C5 -3.197 -0.523 -0.615 0.006 -0.021 -0.030 -0.310 0.468 0.255 0.010
O6 -1.962 -0.565 0.099 -0.041 -0.027 0.037 1.881 -1.052 -1.675 0.055
C7 -0.937 -1.128 -0.666 0.028 -0.029 0.003 -2.592 0.830 -1.003 0.050
O8 -1.019 -1.534 -1.813 0.065 -0.003 -0.032 -0.310 0.654 2.031 0.044
O9 0.154 -1.075 0.071 -0.004 0.032 0.002 -0.755 0.491 0.576 -0.010
C10 1.227 -1.528 -0.617 -0.082 0.074 -0.009 4.683 -2.796 -1.038 0.291
O11 1.887 -0.597 -1.485 -0.015 0.035 -0.082 0.000 0.752 2.616 0.094
C12 2.666 0.398 -0.756 0.014 0.063 0.021 -2.504 -1.844 -2.137 0.098
C13 3.401 1.154 -1.622 -0.074 0.071 -0.008 1.711 0.106 0.124 0.060
C14 4.255 2.108 -1.026 -0.019 0.026 0.054 -0.304 -0.774 -4.642 0.133
C15 4.237 2.360 0.268 -0.022 0.022 -0.021 0.590 0.710 3.123 0.031
C16 3.479 1.564 1.107 0.049 -0.028 -0.006 -2.011 0.222 0.989 0.055
C17 2.558 0.619 0.598 -0.056 0.030 0.008 2.601 1.259 -0.468 0.056
H18 -5.099 -1.152 3.302 0.026 0.040 0.056 0.288 -0.038 -0.934 0.023
H19 -5.112 0.218 -0.069 0.035 0.029 -0.037 -0.601 -0.019 -0.159 0.008
H20 -3.848 0.910 0.890 0.005 -0.011 -0.008 -0.149 -0.691 -0.493 -0.005
H21 -3.466 -1.522 -0.931 -0.009 -0.022 0.002 0.055 -0.092 -0.332 0.000
H22 -3.138 0.186 -1.467 0.014 0.014 -0.030 0.026 -0.566 0.496 0.011
H23 1.988 -1.935 0.174 0.012 -0.002 -0.010 -1.344 0.982 -1.277 0.003
H24 1.023 -2.386 -1.317 0.004 0.022 -0.044 -0.309 0.971 0.923 0.010
H25 3.464 0.829 -2.675 -0.012 -0.034 -0.004 -0.114 0.564 0.736 0.010
H26 4.921 2.623 -1.701 0.008 -0.034 0.032 0.038 0.331 0.060 0.005
H27 4.834 3.180 0.667 -0.050 0.066 -0.039 -0.069 -0.385 0.059 0.012
H28 3.383 1.838 2.163 -0.017 0.049 -0.012 0.291 -0.291 -0.318 0.008
H29 1.937 0.053 1.205 -0.010 0.007 -0.036 -0.969 -0.733 1.066 0.017

Sum of the work: 1.415 eV. Energy above the relaxed shape: 1.399 eV